Enthalpies of homolysis of CC(C)(C)C1CCCC(C(=O)Oc2nn[nH]n2)CC1, calculated (gas phase, 298.15 K, some bonds left out, machine-learned potential, ±3 kJ/mol)

| bond | radicals formed | enthalpy of homolysis (kJ/mol) |
| --- | --- | --- |
| C-O | CC(C)(C)C1CCCC([C]=O)CC1 + [O]c1nn[nH]n1 | 329.7 |
| C-C | C[C](C)C + O=C(Oc1nn[nH]n1)C1CC[CH]CCC1 | 335.0 |
| C-C | [CH3] + C[C](C)C1CCCC(C(=O)Oc2nn[nH]n2)CC1 | 358.1 |
| C-H | CC(C)(C)C1CCC[C](C(=O)Oc2nn[nH]n2)CC1 + [H] | 367.2 |
| C-H | CC(C)(C)[C]1CCCC(C(=O)Oc2nn[nH]n2)CC1 + [H] | 393.7 |
| C-H | CC(C)(C)C1C[CH]C(C(=O)Oc2nn[nH]n2)CCC1 + [H] | 403.7 |
| C-H | CC(C)(C)C1[CH]CC(C(=O)Oc2nn[nH]n2)CCC1 + [H] | 404.2 |
| C-H | CC(C)(C)C1[CH]CCC(C(=O)Oc2nn[nH]n2)CC1 + [H] | 405.0 |
| C-H | CC(C)(C)C1CC[CH]C(C(=O)Oc2nn[nH]n2)CC1 + [H] | 405.9 |
| C-H | CC(C)(C)C1C[CH]CC(C(=O)Oc2nn[nH]n2)CC1 + [H] | 408.4 |
| C-H | [CH2]C(C)(C)C1CCCC(C(=O)Oc2nn[nH]n2)CC1 + [H] | 424.5 |
| C-O | CC(C)(C)C1CCCC(C([O])=O)CC1 + [c]1nn[nH]n1 | 448.0 |
| N-H | CC(C)(C)C1CCCC(C(=O)OC2=N[N]N=N2)CC1 + [H] | 451.3 |